Computed electron affinities of radicals (isolated molecules, 298.15 K, machine-learned potential, ±0.02 eV)

radical: anion; electron affinity (eV)
[CH2]C(=O)Oc1cncc(S)c1: [CH2-]C(=O)Oc1cncc(S)c1; 2.445
[CH2]C(=O)c1cncc(Br)c1: [CH2-]C(=O)c1cncc(Br)c1; 2.508
[CH2]S(=O)(=O)c1cncc(OC(C)=O)c1: [CH2-]S(=O)(=O)c1cncc(OC(C)=O)c1; 2.674
[CH2]C(=O)Oc1cncc(S(C)(=O)=O)c1: [CH2-]C(=O)Oc1cncc(S(C)(=O)=O)c1; 2.756
[CH2]C(=O)Oc1cncc([N+](=O)[O-])c1: [CH2-]C(=O)Oc1cncc([N+](=O)[O-])c1; 2.758
CC(=O)Oc1cncc([S])c1: CC(=O)Oc1cncc([S-])c1; 2.832